Computed bond dissociation enthalpies (gas phase, 298.15 K, some bonds left out, machine-learned potential, ±2 kJ/mol):

CN(C)C(=O)CS:

bond  radicals formed                            bond dissociation enthalpy (kJ/mol)
C-S   [CH2]C(=O)N(C)C + [SH] (sulfanyl radical)  297
C-C   CN(C)[C]=O + [CH2]S                        326
C-H   CN(C)C(=O)[CH]S + [H] (hydrogen atom)      355
S-H   CN(C)C(=O)C[S] + [H] (hydrogen atom)       367
C-N   [CH3] (methyl radical) + C[N]C(=O)CS       370
C-N   C[N]C + O=[C]CS                            379
C-H   [CH2]N(C)C(=O)CS + [H] (hydrogen atom)     387

CN(C)C(=O)CS(C)(=O)=O:

bond  radicals formed                                  bond dissociation enthalpy (kJ/mol)
C-S   [CH2]C(=O)N(C)C + C[S](=O)=O                     291
C-S   CN(C)C(=O)C[S](=O)=O + [CH3] (methyl radical)    312
C-C   CN(C)[C]=O + [CH2]S(C)(=O)=O                     370
C-N   [CH3] (methyl radical) + C[N]C(=O)CS(C)(=O)=O    375
C-H   [CH2]N(C)C(=O)CS(C)(=O)=O + [H] (hydrogen atom)  390
C-N   C[N]C + CS(=O)(=O)C[C]=O                         398
C-H   CN(C)C(=O)[CH]S(C)(=O)=O + [H] (hydrogen atom)   423
C-H   [CH2]S(=O)(=O)CC(=O)N(C)C + [H] (hydrogen atom)  437

CN(C)C(=O)C[N+](=O)[O-]:

bond  radicals formed                                    bond dissociation enthalpy (kJ/mol)
C-N   [CH2]C(=O)N(C)C + O=[N+][O-]                       229
C-C   CN(C)[C]=O + [CH2][N+](=O)[O-]                     342
C-N   [CH3] (methyl radical) + C[N]C(=O)C[N+](=O)[O-]    376
C-N   C[N]C + O=[C]C[N+](=O)[O-]                         388
C-H   [CH2]N(C)C(=O)C[N+](=O)[O-] + [H] (hydrogen atom)  392
C-H   CN(C)C(=O)[CH][N+](=O)[O-] + [H] (hydrogen atom)   405

CN(C)CC(=O)Br:

bond  radicals formed                          bond dissociation enthalpy (kJ/mol)
C-Br  CN(C)C[C]=O + [Br] (bromine atom)        289
C-N   C[N]C + [CH2]C(=O)Br                     316
C-H   CN(C)[CH]C(=O)Br + [H] (hydrogen atom)   326
C-N   [CH3] (methyl radical) + C[N]CC(=O)Br    342
C-H   [CH2]N(C)CC(=O)Br + [H] (hydrogen atom)  395

CN(C)CC(=O)C(F)F:

bond  radicals formed                             bond dissociation enthalpy (kJ/mol)
C-N   C[N]C + [CH2]C(=O)C(F)F                     297
C-H   CN(C)[CH]C(=O)C(F)F + [H] (hydrogen atom)   306
C-C   [CH2]N(C)C + O=[C]C(F)F                     322
C-N   [CH3] (methyl radical) + C[N]CC(=O)C(F)F    330
C-C   CN(C)C[C]=O + F[CH]F                        333
C-H   [CH2]N(C)CC(=O)C(F)F + [H] (hydrogen atom)  388
C-H   CN(C)CC(=O)[C](F)F + [H] (hydrogen atom)    390
C-F   CN(C)CC(=O)[CH]F + [F] (fluorine atom)      450

CN(C)CC(=O)CC(=O)O:

bond  radicals formed                               bond dissociation enthalpy (kJ/mol)
C-N   C[N]C + [CH2]C(=O)CC(=O)O                     313
C-H   CN(C)[CH]C(=O)CC(=O)O + [H] (hydrogen atom)   317
C-C   [CH2]N(C)C + O=[C]CC(=O)O                     326
C-C   CN(C)C[C]=O + [CH2]C(=O)O                     328
C-N   [CH3] (methyl radical) + C[N]CC(=O)CC(=O)O    330
C-C   [CH2]C(=O)CN(C)C + O=[C]O                     361
C-H   CN(C)CC(=O)[CH]C(=O)O + [H] (hydrogen atom)   385
C-H   [CH2]N(C)CC(=O)CC(=O)O + [H] (hydrogen atom)  398
C-O   CN(C)CC(=O)C[C]=O + [OH] (hydroxyl radical)   458
O-H   CN(C)CC(=O)CC([O])=O + [H] (hydrogen atom)    460

CN(C)CC(=O)CCl:

bond  radicals formed                           bond dissociation enthalpy (kJ/mol)
C-N   C[N]C + [CH2]C(=O)CCl                     303
C-C   [CH2]N(C)C + O=[C]CCl                     314
C-Cl  [CH2]C(=O)CN(C)C + [Cl] (chlorine atom)   316
C-H   CN(C)[CH]C(=O)CCl + [H] (hydrogen atom)   322
C-C   CN(C)C[C]=O + [CH2]Cl                     328
C-N   [CH3] (methyl radical) + C[N]CC(=O)CCl    329
C-H   CN(C)CC(=O)[CH]Cl + [H] (hydrogen atom)   374
C-H   [CH2]N(C)CC(=O)CCl + [H] (hydrogen atom)  388

CN(C)CC(=O)S(C)=O:

bond  radicals formed                              bond dissociation enthalpy (kJ/mol)
C-S   CN(C)C[C]=O + C[S]=O                         179
C-S   CN(C)CC(=O)[S]=O + [CH3] (methyl radical)    221
C-H   CN(C)[CH]C(=O)S(C)=O + [H] (hydrogen atom)   299
C-N   C[N]C + [CH2]C(=O)S(C)=O                     299
C-N   [CH3] (methyl radical) + C[N]CC(=O)S(C)=O    330
C-H   [CH2]N(C)CC(=O)S(C)=O + [H] (hydrogen atom)  387
C-H   [CH2]S(=O)C(=O)CN(C)C + [H] (hydrogen atom)  419